A relaxed molecule: calculated positions (nm); atoms in no particular order

atom	x (nm)	y (nm)	z (nm)
C1	-0.0052	-0.0785	-0.1644
H2	0.1150	0.0176	-0.0087
H3	0.0110	0.0220	-0.3664
H4	-0.0169	-0.1955	0.2840
H5	0.1637	0.0008	-0.2789
H6	-0.1119	-0.0920	-0.1822
H7	0.0418	-0.1756	-0.1500
H8	-0.0698	0.1784	-0.1896
C9	0.0568	0.0179	-0.2679
C10	0.1754	0.0611	0.3106
H11	0.2374	0.1365	0.3526
H12	0.0756	-0.1872	0.1346
H13	-0.2739	0.0125	0.0188
O14	-0.2078	-0.1347	0.1362
H15	-0.0579	0.1327	0.1154
C16	-0.1029	-0.0743	0.1330
C17	0.1054	-0.0247	0.2635
C18	-0.0894	0.0512	0.0493
H19	0.1024	0.2128	-0.1605
O20	-0.2133	0.0826	-0.0086
C21	0.0189	-0.1277	0.2067
C22	0.0278	0.1343	-0.1706
C23	0.0180	0.0302	-0.0570

Bonds of each atom but hydrogen, with their lengths:
C1: H6 0.1090, H7 0.1088, C9 0.1544, C23 0.1546
C9: C1 0.1544, H3 0.1087, H5 0.1088, C22 0.1545
C10: H11 0.1063, C17 0.1203
O14: C16 0.1211
C16: O14 0.1211, C18 0.1515, C21 0.1520
C17: C10 0.1203, C21 0.1460
C18: H15 0.1096, C16 0.1515, O20 0.1403, C23 0.1526
O20: H13 0.0966, C18 0.1403
C21: H4 0.1089, H12 0.1093, C16 0.1520, C17 0.1460
C22: H8 0.1088, C9 0.1545, H19 0.1088, C23 0.1544
C23: C1 0.1546, H2 0.1091, C18 0.1526, C22 0.1544

Double bond: O14=C16
Triple bond: C10#C17

SMILES: C#CCC(=O)[C@H](O)C1CCC1

Atoms in the order of the SMILES: C10, C17, C21, C16, O14, C18, O20, C23, C22, C9, C1